## Conformers (calculated, isolated molecules, atoms numbered as in the SMILES, hydrogens last, ±0.1 kcal/mol)

### COC(O)(C[S@](C)=O)OC

conformer	shape	energy above the lowest (kcal/mol)
1	C1-O2-C3-O4 40°; O2-C3-O4-H14 -162°; O2-C3-C5-S6 174°; C3-C5-S6-C7 76°; O2-C3-O9-C10 -63°; hydrogen bond O4-H···O8 1.75 Å	0.00
2	C1-O2-C3-O4 -55°; O2-C3-O4-H14 -76°; O2-C3-C5-S6 58°; C3-C5-S6-C7 163°; O2-C3-O9-C10 -164°; hydrogen bond O4-H···O8 1.81 Å	0.29
3	C1-O2-C3-O4 169°; O2-C3-O4-H14 164°; O2-C3-C5-S6 178°; C3-C5-S6-C7 161°; O2-C3-O9-C10 68°; hydrogen bond O4-H···O8 1.83 Å	1.19
4	C1-O2-C3-O4 -174°; O2-C3-O4-H14 -164°; O2-C3-C5-S6 170°; C3-C5-S6-C7 78°; O2-C3-O9-C10 -64°; hydrogen bond O4-H···O8 1.77 Å	1.23
5	C1-O2-C3-O4 -64°; O2-C3-O4-H14 -164°; O2-C3-C5-S6 177°; C3-C5-S6-C7 84°; O2-C3-O9-C10 -110°; hydrogen bond O4-H···O8 1.77 Å	1.95

### CO[C@](O)(C[S@](C)=O)c1cccs1

conformer	shape	energy above the lowest (kcal/mol)
1	C1-O2-C3-O4 -53°; O2-C3-O4-H17 -75°; O2-C3-C5-S6 56°; C3-C5-S6-C7 165°; O2-C3-C9-C10 -139°; hydrogen bond O4-H···O8 1.83 Å	0.00
2	C1-O2-C3-O4 -55°; O2-C3-O4-H17 -158°; O2-C3-C5-S6 174°; C3-C5-S6-C7 82°; O2-C3-C9-C10 -134°; hydrogen bond O4-H···O8 1.78 Å	2.29
3	C1-O2-C3-O4 53°; O2-C3-O4-H17 -162°; O2-C3-C5-S6 176°; C3-C5-S6-C7 80°; O2-C3-C9-C10 -129°; hydrogen bond O4-H···O8 1.77 Å	4.70
4	C1-O2-C3-O4 -57°; O2-C3-O4-H17 -66°; O2-C3-C5-S6 62°; C3-C5-S6-C7 -95°; O2-C3-C9-C10 -136°	4.74

### CO[C@](O)(C[S@@](C)=O)c1cccs1

conformer	shape	energy above the lowest (kcal/mol)
1	C1-O2-C3-O4 -54°; O2-C3-O4-H17 -75°; O2-C3-C5-S6 68°; C3-C5-S6-C7 -78°; O2-C3-C9-C10 -140°; hydrogen bond O4-H···O8 1.77 Å	0.00
2	C1-O2-C3-O4 -53°; O2-C3-O4-H17 -74°; O2-C3-C5-S6 67°; C3-C5-S6-C7 -79°; O2-C3-C9-C10 40°; hydrogen bond O4-H···O8 1.77 Å	0.11
3	C1-O2-C3-O4 -57°; O2-C3-O4-H17 -154°; O2-C3-C5-S6 -176°; C3-C5-S6-C7 -164°; O2-C3-C9-C10 -136°; hydrogen bond O4-H···O8 1.84 Å	1.33
4	C1-O2-C3-O4 55°; O2-C3-O4-H17 -159°; O2-C3-C5-S6 -173°; C3-C5-S6-C7 -166°; O2-C3-C9-C10 -140°; hydrogen bond O4-H···O8 1.84 Å	3.84
5	C1-O2-C3-O4 54°; O2-C3-O4-H17 -155°; O2-C3-C5-S6 -175°; C3-C5-S6-C7 -168°; O2-C3-C9-C10 55°; hydrogen bond O4-H···O8 1.84 Å	4.82

### CO[C@](O)(CS)B(O)O

conformer	shape	energy above the lowest (kcal/mol)
1	C1-O2-C3-O4 -71°; O2-C3-O4-H13 -53°; O2-C3-C5-S6 -177°; C3-C5-S6-H16 -58°; O2-C3-B7-O8 -117°; hydrogen bond O8-H···O4 2.16 Å	0.00
2	C1-O2-C3-O4 61°; O2-C3-O4-H13 70°; O2-C3-C5-S6 -53°; C3-C5-S6-H16 -153°; O2-C3-B7-O8 -6°; hydrogen bond O8-H···O2 2.11 Å	2.15
3	C1-O2-C3-O4 66°; O2-C3-O4-H13 57°; O2-C3-C5-S6 -55°; C3-C5-S6-H16 -67°; O2-C3-B7-O8 -157°; hydrogen bond O9-H···O2 2.25 Å	3.23
4	C1-O2-C3-O4 60°; O2-C3-O4-H13 84°; O2-C3-C5-S6 -170°; C3-C5-S6-H16 -61°; O2-C3-B7-O8 -104°; hydrogen bond O4-H···O8 2.23 Å	5.17